# Computed isomers (isolated molecules, 298.15 K, ±0.7 kJ/mol)

## C5H9NO

isomer: enthalpy above the lowest of these (kJ/mol)
C=C(C)[C@@H]1C[N@@]1O: 0.0
C=C(C)[C@@H]1C[N@]1O: 8.8

## C7H16Si

CC(C)(C)/C=C/C[SiH3]: 0.0
CC(C)(C)/C=C\C[SiH3]: 15.2